Calculated bond lengths and angles (gas phase, atoms numbered as in the SMILES, hydrogens last)

**CC(C)(C)/C=C/C=N**

bond: length (Å)
- C1-C2: 1.524
- C2-C3: 1.532
- C2-C4: 1.532
- C2-C5: 1.503
- C5=C6: 1.338
- C6-C7: 1.457
- C7=N8: 1.278

angle: value (degrees)
- C1-C2-C3: 109.5
- C1-C2-C4: 109.6
- C1-C2-C5: 112.3
- C3-C2-C4: 109.0
- C3-C2-C5: 108.2
- C4-C2-C5: 108.2
- C2-C5-C6: 127.3
- C5-C6-C7: 121.7
- C6-C7-N8: 121.0

**CC(C)(C)/C=C\C=N**

bond: length (Å)
- C1-C2: 1.530
- C2-C3: 1.532
- C2-C4: 1.532
- C2-C5: 1.517
- C5=C6: 1.343
- C6-C7: 1.459
- C7=N8: 1.280

angle: value (degrees)
- C1-C2-C3: 108.1
- C1-C2-C4: 108.2
- C1-C2-C5: 107.9
- C3-C2-C4: 110.2
- C3-C2-C5: 111.2
- C4-C2-C5: 111.1
- C2-C5-C6: 129.9
- C5-C6-C7: 127.7
- C6-C7-N8: 119.4

**CC(C)(C)/C=C/C=N\C(F)(F)F**

bond: length (Å)
- C1-C2: 1.532
- C2-C3: 1.533
- C2-C4: 1.524
- C2-C5: 1.501
- C5=C6: 1.341
- C6-C7: 1.456
- C7=N8: 1.281
- N8-C9: 1.414
- C9-F10: 1.343
- C9-F11: 1.343
- C9-F12: 1.327

angle: value (degrees)
- C1-C2-C3: 109.1
- C1-C2-C4: 109.7
- C1-C2-C5: 108.0
- C3-C2-C4: 109.7
- C3-C2-C5: 107.9
- C4-C2-C5: 112.3
- C2-C5-C6: 126.9
- C5-C6-C7: 119.3
- C6-C7-N8: 129.9
- C7-N8-C9: 118.4
- N8-C9-F10: 112.8
- N8-C9-F11: 112.8
- N8-C9-F12: 109.7
- F10-C9-F11: 107.1

**CC(C)(C)/C=C\C=N/C(F)(F)F**

bond: length (Å)
- C1-C2: 1.531
- C2-C3: 1.533
- C2-C4: 1.533
- C2-C5: 1.517
- C5=C6: 1.346
- C6-C7: 1.457
- C7=N8: 1.282
- N8-C9: 1.416
- C9-F10: 1.342
- C9-F11: 1.342
- C9-F12: 1.327

angle: value (degrees)
- C1-C2-C3: 108.1
- C1-C2-C4: 108.1
- C1-C2-C5: 107.5
- C3-C2-C4: 110.5
- C3-C2-C5: 111.2
- C4-C2-C5: 111.3
- C2-C5-C6: 130.7
- C5-C6-C7: 125.0
- C6-C7-N8: 129.0
- C7-N8-C9: 119.1
- N8-C9-F10: 112.9
- N8-C9-F11: 112.8
- N8-C9-F12: 109.5
- F10-C9-F11: 107.3